Conformers (computed, isolated molecules, atoms numbered as in the SMILES, hydrogens last, ±0.4 kJ/mol):

COC(=O)Cc1cccnn1

conformer	shape	relative energy (kJ/mol)
1	C1-O2-C3-O4 0°; O2-C3-C5-C6 -160°; C3-C5-C6-C7 -59°	0.0
2	C1-O2-C3-O4 2°; O2-C3-C5-C6 -29°; C3-C5-C6-C7 -67°	5.7
3	C1-O2-C3-O4 -180°; O2-C3-C5-C6 -89°; C3-C5-C6-C7 -61°	26.8
4	C1-O2-C3-O4 -179°; O2-C3-C5-C6 -170°; C3-C5-C6-C7 -56°	30.5

C[S@](=O)CCBr

conformer	shape	relative energy (kJ/mol)
1	C1-S2-C4-C5 173°; S2-C4-C5-Br6 -179°	0.0
2	C1-S2-C4-C5 169°; S2-C4-C5-Br6 70°	0.0
3	C1-S2-C4-C5 69°; S2-C4-C5-Br6 170°	2.5
4	C1-S2-C4-C5 69°; S2-C4-C5-Br6 -97°	4.5
5	C1-S2-C4-C5 -71°; S2-C4-C5-Br6 -173°	7.2

COC(=O)c1ccnc([N+](=O)[O-])c1

conformer	shape	relative energy (kJ/mol)
1	C1-O2-C3-O4 0°; O2-C3-C5-C6 -180°; N8-C9-N10-O11 179°	0.0
2	C1-O2-C3-O4 0°; O2-C3-C5-C6 0°; N8-C9-N10-O11 179°	1.6

CCc1cc(-c2ccccc2)oc1C(N)=O

conformer	shape	relative energy (kJ/mol)
1	C1-C2-C3-C4 -95°; C4-C5-C6-C7 1°; O12-C13-C14-N15 -3°; C13-C14-N15-H28 179°	0.0
2	C1-C2-C3-C4 0°; C4-C5-C6-C7 0°; O12-C13-C14-N15 -1°; C13-C14-N15-H28 4°	3.1
3	C1-C2-C3-C4 -86°; C4-C5-C6-C7 -179°; O12-C13-C14-N15 167°; C13-C14-N15-H28 -27°	18.0

S[C@H](Nc1ncnc2ccccc12)c1ncn[nH]1

conformer	shape	relative energy (kJ/mol)
1	H19-S1-C2-N3 105°; S1-C2-N3-C4 152°; C2-N3-C4-N5 10°; S1-C2-C14-N15 15°; hydrogen bond N18-H···N5 2.19 Å	0.0
2	H19-S1-C2-N3 68°; S1-C2-N3-C4 -57°; C2-N3-C4-N5 -15°; S1-C2-C14-N15 -104°; hydrogen bond N18-H···N5 2.08 Å	7.8

CCC(C)(C)N(C)C

conformer	shape	relative energy (kJ/mol)
1	C1-C2-C3-C4 177°; C2-C3-N6-C7 62°	0.0
2	C1-C2-C3-C4 60°; C2-C3-N6-C7 -64°	4.5
3	C1-C2-C3-C4 59°; C2-C3-N6-C7 70°	6.3
4	C1-C2-C3-C4 -179°; C2-C3-N6-C7 -45°	9.6
5	C1-C2-C3-C4 -34°; C2-C3-N6-C7 -176°	12.9